Computed conformers (isolated molecules, atoms numbered as in the SMILES, hydrogens last, ±0.004 eV)

**CC(=O)N[C@H]1CC[C@@H](C(F)(F)F)[C@H](C(C)=O)C1**

conformer,shape,ΔE (eV)
1,C1-C2-N4-C5 177°; C2-N4-C5-C6 163°; C7-C8-C9-F10 61°; C8-C13-C14-C15 -173°; N4 on C5 equatorial; C9 on C8 axial; C14 on C13 axial,0.000
2,C1-C2-N4-C5 -177°; C2-N4-C5-C6 163°; C7-C8-C9-F10 176°; C8-C13-C14-C15 148°,0.198
3,C1-C2-N4-C5 176°; C2-N4-C5-C6 -62°; C7-C8-C9-F10 -55°; C8-C13-C14-C15 155°; N4 on C5 equatorial; C9 on C8 axial; C14 on C13 axial,0.206
4,C1-C2-N4-C5 177°; C2-N4-C5-C6 -72°; C7-C8-C9-F10 175°; C8-C13-C14-C15 141°,0.212
5,C1-C2-N4-C5 -180°; C2-N4-C5-C6 165°; C7-C8-C9-F10 -63°; C8-C13-C14-C15 155°,0.218

**CC(=O)N[C@H]1CC[C@@H](C(F)(F)F)[C@@H](C(C)=O)C1**

conformer,shape,ΔE (eV)
1,C1-C2-N4-C5 -177°; C2-N4-C5-C6 80°; C7-C8-C9-F10 64°; C8-C13-C14-C15 -60°; N4 on C5 equatorial; C9 on C8 axial; C14 on C13 equatorial,0.000
2,C1-C2-N4-C5 175°; C2-N4-C5-C6 151°; C7-C8-C9-F10 -173°; C8-C13-C14-C15 -64°; N4 on C5 equatorial; C9 on C8 axial; C14 on C13 equatorial,0.017
3,C1-C2-N4-C5 178°; C2-N4-C5-C6 148°; C7-C8-C9-F10 65°; C8-C13-C14-C15 -63°; N4 on C5 equatorial; C9 on C8 axial; C14 on C13 equatorial,0.020
4,C1-C2-N4-C5 177°; C2-N4-C5-C6 160°; C7-C8-C9-F10 -60°; C8-C13-C14-C15 120°; N4 on C5 equatorial; C9 on C8 axial; C14 on C13 equatorial,0.021
5,C1-C2-N4-C5 -12°; C2-N4-C5-C6 150°; C7-C8-C9-F10 64°; C8-C13-C14-C15 -61°; N4 on C5 equatorial; C9 on C8 axial; C14 on C13 equatorial,0.160

**C[C@H](c1nn[nH]n1)[C@H]1CCSCC[C@H]2C[C@@H]3NCC[C@@H]3[C@@H]21**

conformer,shape,ΔE (eV)
1,C1-C2-C3-N4 -38°; C1-C2-C8-C9 64°,0.000
2,C1-C2-C3-N4 152°; C1-C2-C8-C9 65°,0.001
3,C1-C2-C3-N4 -10°; C1-C2-C8-C9 -74°,0.080
4,C1-C2-C3-N4 -29°; C1-C2-C8-C9 74°,0.098